**Isomers, computed (gas phase, 298.15 K, machine-learned potential, ±0.3 kcal/mol)**

C10H12N6O2:

| isomer | enthalpy above the lowest of these (kcal/mol) |
| --- | --- |
| C=C[C@@H](NC(=O)c1nnon1)[C@@H](C)c1ccn[nH]1 | 0.3 |
| C=C[C@@H](NC(=O)c1nnon1)[C@H](C)c1ccn[nH]1 | 0.0 |

C5H9NO2S:

| isomer | enthalpy above the lowest of these (kcal/mol) |
| --- | --- |
| C#C[C@@](N)(O)C[S@@](C)=O | 53.2 |
| C#CC[C@@](N)(O)[S@@](C)=O | 48.4 |
| CS(=O)(=O)CC=C=CN | 42.0 |
| COC(C#N)(CS)OC | 27.7 |
| C/C(=C/[S@@](C)=O)C(N)=O | 13.1 |
| NC[C@@H](O)/C=C\C(=O)S | 10.2 |
| N#C[C@@](O)(CS)CCO | 7.3 |
| CSC(O)(O)CCC#N | 0.0 |

C13H22N2O2S:

| isomer | enthalpy above the lowest of these (kcal/mol) |
| --- | --- |
| O=S(=O)(N[C@@]12CC[C@@H]1CNC2)[C@H]1CCC[C@@H]2C[C@@H]21 | 0.4 |
| O=S(=O)(N[C@@]12CC[C@@H]1CNC2)[C@H]1CCC[C@H]2C[C@H]21 | 0.0 |
| O=S(=O)(N[C@@]12CC[C@@H]1CNC2)[C@@H]1CCC[C@@H]2C[C@@H]21 | 0.0 |